Proton affinities, calculated (isolated molecules, 298.15 K, machine-learned potential, ±0.03 eV):

CC(C)c1cccc(NCCc2ccccc2)c1:

ion formed: atom | proton affinity (eV)
CC(C)c1cccc([NH2+]CCc2ccccc2)c1: N | 9.839

OCCCc1ccc(Cl)cc1:

[OH2+]CCCc1ccc(Cl)cc1: O | 8.510